## Bond lengths and angles (calculated, isolated molecules, atoms numbered as in the SMILES, hydrogens last)

### N#C[C@H]1CCC[C@@H]2NCN(/C=N/O)[C@H]12

bond: length (Å)
N1#C2: 1.157
C2-C3: 1.464
C3-C4: 1.530
C4-C5: 1.523
C5-C6: 1.524
C6-C7: 1.519
C7-N8: 1.465
N8-C9: 1.450
C9-N10: 1.476
N10-C11: 1.371
C11=N12: 1.280
N12-O13: 1.416
N10-C14: 1.458
C14-C3: 1.542
C14-C7: 1.540
C3-H15: 1.093
C4-H16: 1.089
C4-H17: 1.093
C5-H18: 1.089
C5-H19: 1.094
C6-H20: 1.090
C6-H21: 1.093
C7-H22: 1.093
N8-H23: 1.014
C9-H24: 1.093
C9-H25: 1.087
C11-H26: 1.086
O13-H27: 0.958
C14-H28: 1.092

angle: value (degrees)
N1-C2-C3: 177.6
C2-C3-C4: 112.0
C2-C3-C14: 109.1
C4-C3-C14: 112.3
C3-C4-C5: 109.0
C4-C5-C6: 110.5
C5-C6-C7: 113.6
C6-C7-N8: 114.6
C6-C7-C14: 115.7
N8-C7-C14: 104.0
C7-N8-C9: 103.3
N8-C9-N10: 105.5
C9-N10-C11: 118.9
C9-N10-C14: 109.5

### CN(C)[C@H]1N[C@H](Cc2nsc(F)n2)N[C@@H]2NC[C@@H]([N+](=O)[O-])[C@]21N

bond: length (Å)
C1-N2: 1.454
N2-C3: 1.452
N2-C4: 1.457
C4-N5: 1.473
N5-C6: 1.461
C6-C7: 1.526
C7-C8: 1.493
C8:N9: 1.314
N9:S10: 1.655
S10:C11: 1.710
C11-F12: 1.310
C11:N13: 1.289
C6-N14: 1.461
N14-C15: 1.443
C15-N16: 1.449
N16-C17: 1.473
C17-C18: 1.561
C18-N19: 1.501
N19=O20: 1.220
N19-O21: 1.222
C18-C22: 1.537
C22-N23: 1.466
C22-C4: 1.540
N13:C8: 1.377
C22-C15: 1.536
C1-H24: 1.088
C1-H25: 1.102
C1-H26: 1.089
C3-H27: 1.100
C3-H28: 1.089
C3-H29: 1.085
C4-H30: 1.092
N5-H31: 1.011
C6-H32: 1.102
C7-H33: 1.089
C7-H34: 1.091
N14-H35: 1.014
C15-H36: 1.096
N16-H37: 1.014
C17-H38: 1.086
C17-H39: 1.087
C18-H40: 1.084
N23-H41: 1.012
N23-H42: 1.013

angle: value (degrees)
C1-N2-C3: 109.4
C1-N2-C4: 111.6
C3-N2-C4: 117.8
N2-C4-N5: 118.7
N2-C4-C22: 116.7
N5-C4-C22: 104.9
C4-N5-C6: 118.9
N5-C6-C7: 107.7
N5-C6-N14: 108.4
C7-C6-N14: 110.1
C6-C7-C8: 112.8
C7-C8-N9: 120.6
C7-C8-N13: 120.3
N9-C8-N13: 119.1

### CN(C)[C@H]1N[C@H](Cc2nsc(F)n2)N[C@@H]2NC[C@@H]([N+](=O)[O-])[C@@]21N

bond: length (Å)
C1-N2: 1.451
N2-C3: 1.453
N2-C4: 1.463
C4-N5: 1.455
N5-C6: 1.450
C6-C7: 1.526
C7-C8: 1.493
C8:N9: 1.314
N9:S10: 1.655
S10:C11: 1.710
C11-F12: 1.310
C11:N13: 1.288
C6-N14: 1.450
N14-C15: 1.451
C15-N16: 1.449
N16-C17: 1.471
C17-C18: 1.540
C18-N19: 1.506
N19=O20: 1.217
N19-O21: 1.227
C18-C22: 1.546
C22-N23: 1.455
C22-C4: 1.550
N13:C8: 1.378
C22-C15: 1.547
C1-H24: 1.099
C1-H25: 1.088
C1-H26: 1.090
C3-H27: 1.089
C3-H28: 1.088
C3-H29: 1.101
C4-H30: 1.090
N5-H31: 1.011
C6-H32: 1.103
C7-H33: 1.090
C7-H34: 1.089
N14-H35: 1.012
C15-H36: 1.097
N16-H37: 1.012
C17-H38: 1.086
C17-H39: 1.085
C18-H40: 1.088
N23-H41: 1.013
N23-H42: 1.014

angle: value (degrees)
C1-N2-C3: 109.5
C1-N2-C4: 116.9
C3-N2-C4: 111.0
N2-C4-N5: 118.5
N2-C4-C22: 112.9
N5-C4-C22: 108.7
C4-N5-C6: 118.1
N5-C6-C7: 109.5
N5-C6-N14: 107.1
C7-C6-N14: 108.6
C6-C7-C8: 112.7
C7-C8-N9: 120.7
C7-C8-N13: 120.3
N9-C8-N13: 119.0

### c1cc2ncc3c(c2nn1)CC3

bond: length (Å)
C1:C2: 1.372
C2:C3: 1.402
C3:N4: 1.369
N4:C5: 1.318
C5:C6: 1.409
C6:C7: 1.366
C7:C8: 1.406
C8:N9: 1.360
N9:N10: 1.302
C7-C11: 1.511
C11-C12: 1.576
N10:C1: 1.359
C8:C3: 1.420
C12-C6: 1.519
C1-H13: 1.080
C2-H14: 1.080
C5-H15: 1.083
C11-H16: 1.088
C11-H17: 1.088
C12-H18: 1.088
C12-H19: 1.088

angle: value (degrees)
C2-C1-N10: 124.3
C1-C2-C3: 117.5
C2-C3-N4: 119.7
C2-C3-C8: 115.3
N4-C3-C8: 125.0
C3-N4-C5: 118.3
N4-C5-C6: 120.7
C5-C6-C7: 121.3
C5-C6-C12: 145.0
C7-C6-C12: 93.7
C6-C7-C8: 120.4
C6-C7-C11: 94.3
C8-C7-C11: 145.4
C7-C8-N9: 121.8

### O=C(Nc1ccccc1)[C@H]1CCNC1

bond: length (Å)
O1=C2: 1.218
C2-N3: 1.365
N3-C4: 1.402
C4:C5: 1.398
C5:C6: 1.386
C6:C7: 1.392
C7:C8: 1.389
C8:C9: 1.392
C2-C10: 1.521
C10-C11: 1.555
C11-C12: 1.536
C12-N13: 1.466
N13-C14: 1.464
C9:C4: 1.396
C14-C10: 1.533
N3-H15: 1.015
C5-H16: 1.083
C6-H17: 1.081
C7-H18: 1.080
C8-H19: 1.081
C9-H20: 1.076
C10-H21: 1.086
C11-H22: 1.088
C11-H23: 1.087
C12-H24: 1.096
C12-H25: 1.088
N13-H26: 1.011
C14-H27: 1.097
C14-H28: 1.089

angle: value (degrees)
O1-C2-N3: 125.0
O1-C2-C10: 121.7
N3-C2-C10: 113.4
C2-N3-C4: 128.7
N3-C4-C5: 116.7
N3-C4-C9: 123.7
C5-C4-C9: 119.6
C4-C5-C6: 120.5
C5-C6-C7: 120.2
C6-C7-C8: 119.2
C7-C8-C9: 121.4
C8-C9-C4: 119.2
C2-C10-C11: 111.3
C2-C10-C14: 113.0

### COC(=O)[C@H](O)CO

bond: length (Å)
C1-O2: 1.435
O2-C3: 1.328
C3=O4: 1.207
C3-C5: 1.515
C5-O6: 1.407
C5-C7: 1.519
C7-O8: 1.410
C1-H9: 1.086
C1-H10: 1.086
C1-H11: 1.083
C5-H12: 1.095
O6-H13: 0.966
C7-H14: 1.093
C7-H15: 1.087
O8-H16: 0.962

angle: value (degrees)
C1-O2-C3: 114.6
O2-C3-O4: 124.8
O2-C3-C5: 112.4
O4-C3-C5: 122.8
C3-C5-O6: 108.9
C3-C5-C7: 111.3
O6-C5-C7: 108.7
C5-C7-O8: 110.6